**Enthalpies of isomers (calculated, isolated molecules, 298.15 K)**

C4H9NO2S (±0.18 kcal/mol):

isomer	ΔH relative to the lowest isomer listed (kcal/mol)
CO/C(CO)=N\CS	0.8
CO/C(CO)=N/CS	0.0

C9H12F3N5O2S (±0.9 kcal/mol):

isomer	ΔH relative to the lowest isomer listed (kcal/mol)
CN(c1nnon1)[C@@H]1[C@@H]2SCN[C@@H]2C[C@H]1OC(F)(F)F	71.7
C[C@@H]1N(C(N)=O)c2nsnc2[C@]1(OC(F)(F)F)N(C)C	0.0

C7H12N2 (±0.19 kcal/mol):

isomer	ΔH relative to the lowest isomer listed (kcal/mol)
CC(C)(C)/C=N\CC#N	7.5
CC(C)(C)/C=N/CC#N	0.0

C5H5ClF3N (±0.5 kcal/mol):

isomer	ΔH relative to the lowest isomer listed (kcal/mol)
FC(F)(F)/C=C/C=N/CCl	24.6
FC(F)(F)/N=C/C=C/CCl	19.3
N#C[C@@H](CCl)CC(F)(F)F	2.2
N#CCC[C@@H](Cl)C(F)(F)F	1.3
N#CC[C@@H](Cl)CC(F)(F)F	0.0

C14H22ClFN4O3 (±0.3 kcal/mol):

isomer	ΔH relative to the lowest isomer listed (kcal/mol)
CN(C[C@@H](NCn1cccn1)OC=O)[C@H]1C[C@@H](F)[C@@H](Cl)CCO1	4.0
CN(C[C@@H](NCn1cccn1)OC=O)[C@@H]1C[C@@H](F)[C@@H](Cl)CCO1	3.0
CN(C[C@@H](NCn1cccn1)OC=O)[C@@H]1C[C@H](F)[C@@H](Cl)CCO1	2.4
CN(C[C@@H](NCn1cccn1)OC=O)[C@@H]1C[C@@H](F)[C@H](Cl)CCO1	0.0

C5H8N2 (±0.17 kcal/mol):

isomer	ΔH relative to the lowest isomer listed (kcal/mol)
CC#C[C@@H]1C[N@]1N	1.3
CC#C[C@@H]1C[N@@]1N	0.0

C13H16OS (±0.2 kcal/mol):

isomer	ΔH relative to the lowest isomer listed (kcal/mol)
Cc1ccc(C2=CCC[C@@H]2[S@@](C)=O)cc1	0.0
Cc1ccc(C2=CCC[C@@H]2[S@](C)=O)cc1	0.0

C10H13ClFN (±0.6 kcal/mol):

isomer	ΔH relative to the lowest isomer listed (kcal/mol)
CN(C)C[C@@H](Cl)c1ccc(F)cc1	12.6
NC[C@@H](CCF)c1ccc(Cl)cc1	1.7
NC[C@@H](CCCl)c1ccc(F)cc1	0.0